Reaction enthalpies from bond strengths, computed (gas phase, 298.15 K, bond dissociation enthalpies in kcal/mol, ±0.5 kcal/mol):

COC(=O)c1cc(SC)[nH]n1 + Cl -> COC(=O)Cl + CSc1ccn[nH]1: ΔH 11.3 kcal/mol
  broken: C-C in COC(=O)c1cc(SC)[nH]n1 110.3, Cl-H in Cl 103.0
  formed: C-Cl in COC(=O)Cl 86.0, C-H in CSc1ccn[nH]1 116.0

[C-]#[N+]CC(C)=O + Br -> CC(=O)Br + [C-]#[N+]C: ΔH -2.2 kcal/mol
  broken: C-C in [C-]#[N+]CC(C)=O 75.7, Br-H in Br 87.2
  formed: C-Br in CC(=O)Br 69.3, C-H in [C-]#[N+]C 95.8